# Conformers (computed, gas phase, atoms numbered as in the SMILES, hydrogens last, ±0.4 kJ/mol)

## C=C[C@@H](F)N/C=C/c1ccc(C)cc1

conformer  shape                                                                    energy above the lowest (kJ/mol)
1          C1-C2-C3-F4 -3°; C2-C3-N5-C6 171°; C3-N5-C6-C7 150°; C6-C7-C8-C9 161°    0.0
2          C1-C2-C3-F4 -5°; C2-C3-N5-C6 171°; C3-N5-C6-C7 -1°; C6-C7-C8-C9 -159°    0.3
3          C1-C2-C3-F4 -146°; C2-C3-N5-C6 171°; C3-N5-C6-C7 148°; C6-C7-C8-C9 -22°  0.8
4          C1-C2-C3-F4 -149°; C2-C3-N5-C6 171°; C3-N5-C6-C7 0°; C6-C7-C8-C9 -158°   1.2
5          C1-C2-C3-F4 2°; C2-C3-N5-C6 -56°; C3-N5-C6-C7 -157°; C6-C7-C8-C9 -15°    2.8

## C=C[C@@H](F)N/C=C\c1ccc(C)cc1

conformer  shape                                                                     energy above the lowest (kJ/mol)
1          C1-C2-C3-F4 -4°; C2-C3-N5-C6 172°; C3-N5-C6-C7 157°; C6-C7-C8-C9 35°      0.0
2          C1-C2-C3-F4 -145°; C2-C3-N5-C6 171°; C3-N5-C6-C7 157°; C6-C7-C8-C9 -145°  0.6
3          C1-C2-C3-F4 -2°; C2-C3-N5-C6 169°; C3-N5-C6-C7 153°; C6-C7-C8-C9 -47°     2.2
4          C1-C2-C3-F4 -143°; C2-C3-N5-C6 167°; C3-N5-C6-C7 153°; C6-C7-C8-C9 -45°   2.2
5          C1-C2-C3-F4 113°; C2-C3-N5-C6 173°; C3-N5-C6-C7 159°; C6-C7-C8-C9 -145°   3.5

## C=C[C@@H](F)N/C=C\c1ccncc1

conformer  shape                                                                   energy above the lowest (kJ/mol)
1          C1-C2-C3-F4 -4°; C2-C3-N5-C6 170°; C3-N5-C6-C7 159°; C6-C7-C8-C9 33°    0.0
2          C1-C2-C3-F4 -145°; C2-C3-N5-C6 170°; C3-N5-C6-C7 159°; C6-C7-C8-C9 33°  0.8
3          C1-C2-C3-F4 -2°; C2-C3-N5-C6 165°; C3-N5-C6-C7 156°; C6-C7-C8-C9 141°   2.5
4          C1-C2-C3-F4 2°; C2-C3-N5-C6 -56°; C3-N5-C6-C7 -158°; C6-C7-C8-C9 147°   2.6

## C=C[C@@H](N)N/C=C/B(O)O

conformer  shape                                                                                        energy above the lowest (kJ/mol)
1          C1-C2-C3-N4 8°; C2-C3-N4-H15 179°; C2-C3-N5-C6 168°; C3-N5-C6-C7 -12°; C6-C7-B8-O9 -2°       0.0
2          C1-C2-C3-N4 127°; C2-C3-N4-H15 -173°; C2-C3-N5-C6 74°; C3-N5-C6-C7 -157°; C6-C7-B8-O9 -179°  5.5
3          C1-C2-C3-N4 120°; C2-C3-N4-H15 178°; C2-C3-N5-C6 170°; C3-N5-C6-C7 -13°; C6-C7-B8-O9 179°    17.5
4          C1-C2-C3-N4 108°; C2-C3-N4-H15 -69°; C2-C3-N5-C6 75°; C3-N5-C6-C7 -13°; C6-C7-B8-O9 -180°    19.1

## C=C[C@@H](N)N/C=C\C(=C)C

conformer  shape                                                                                        energy above the lowest (kJ/mol)
1          C1-C2-C3-N4 11°; C2-C3-N4-H15 180°; C2-C3-N5-C6 169°; C3-N5-C6-C7 148°; C6-C7-C8-C9 35°      0.0
2          C1-C2-C3-N4 -140°; C2-C3-N4-H15 60°; C2-C3-N5-C6 168°; C3-N5-C6-C7 150°; C6-C7-C8-C9 179°    4.3
3          C1-C2-C3-N4 126°; C2-C3-N4-H15 -175°; C2-C3-N5-C6 69°; C3-N5-C6-C7 -155°; C6-C7-C8-C9 -178°  5.0
4          C1-C2-C3-N4 116°; C2-C3-N4-H15 -63°; C2-C3-N5-C6 61°; C3-N5-C6-C7 153°; C6-C7-C8-C9 179°     5.8
5          C1-C2-C3-N4 127°; C2-C3-N4-H15 -56°; C2-C3-N5-C6 71°; C3-N5-C6-C7 -151°; C6-C7-C8-C9 45°     7.9

## C=C[C@@H](N)N/C=C/C(=O)O

conformer  shape                                                                                     energy above the lowest (kJ/mol)
1          C1-C2-C3-N4 9°; C2-C3-N4-H15 -179°; C2-C3-N5-C6 166°; C3-N5-C6-C7 -10°; C6-C7-C8-O9 -1°   0.0
2          C1-C2-C3-N4 126°; C2-C3-N4-H15 -48°; C2-C3-N5-C6 77°; C3-N5-C6-C7 5°; C6-C7-C8-O9 0°      0.8
3          C1-C2-C3-N4 9°; C2-C3-N4-H15 -178°; C2-C3-N5-C6 167°; C3-N5-C6-C7 -10°; C6-C7-C8-O9 180°  2.9
4          C1-C2-C3-N4 126°; C2-C3-N4-H15 -49°; C2-C3-N5-C6 76°; C3-N5-C6-C7 6°; C6-C7-C8-O9 180°    3.3
5          C1-C2-C3-N4 110°; C2-C3-N4-H15 43°; C2-C3-N5-C6 72°; C3-N5-C6-C7 -11°; C6-C7-C8-O9 1°     5.4